Computed geometry and vibrations (gas phase, Å, at the energy minimum)

C(Cc1nnn[nH]1)C[C@H]1CN1, C6H11N5

22
C(Cc1nnn[nH]1)C[C@H]1CN1
C -0.2713 1.5080 -0.1891
C 1.0540 1.5451 -0.9420
C 1.9639 0.4086 -0.6066
N 3.1714 0.2235 -1.0987
N 3.6423 -0.9088 -0.5166
N 2.7716 -1.4058 0.2956
N 1.7066 -0.5868 0.2566
C -1.1723 0.3361 -0.6106
C -1.8436 -0.3113 0.5686
C -1.9502 -1.7786 0.6747
N -0.9136 -1.0565 1.4396
H -0.0648 1.4383 0.8813
H -0.7900 2.4537 -0.3413
H 1.5886 2.4694 -0.7243
H 0.8809 1.5353 -2.0194
H 0.8570 -0.8073 0.7901
H -0.5771 -0.4268 -1.1169
H -1.9235 0.6666 -1.3286
H -2.6029 0.2730 1.0738
H -2.7725 -2.2021 1.2319
H -1.5659 -2.3907 -0.1284
H -1.1885 -0.9828 2.4106

Harmonic vibrations (cm^-1): 47, 109, 119, 154, 188, 248, 273, 312, 381, 452, 523, 649, 688, 729, 772, 833, 874, 888, 913, 945, 962, 996, 1014, 1036, 1066, 1075, 1091, 1111, 1115, 1130, 1141, 1173, 1218, 1255, 1271, 1276, 1294, 1323, 1329, 1354, 1395, 1420, 1454, 1464, 1492, 1499, 1510, 1521, 1610, 3040, 3046, 3055, 3083, 3100, 3102, 3139, 3153, 3234, 3251, 3537
Zero-point energy: 487.1 kJ/mol
Entropy at 298.15 K (vibrations below 60 cm^-1 counted as 60): 406.7 J/(mol K)
Rotational constants (GHz): 2.018, 0.766, 0.596

C[C@H](O)C(=O)CP(C)C, C6H13O2P

22
C[C@H](O)C(=O)CP(C)C
C -2.0711 -1.5452 1.3010
C -0.6543 -0.9805 1.2455
O -0.1543 -0.7661 2.5389
C -0.6497 0.3261 0.4683
O -0.4994 1.3715 1.0737
C -0.8044 0.2687 -1.0156
P 0.8056 0.4862 -1.9409
C 1.2902 2.1601 -1.3785
C 1.9634 -0.5117 -0.9191
H -2.7383 -0.8267 1.7751
H -2.0621 -2.4535 1.8983
H -2.4520 -1.7836 0.3088
H -0.0027 -1.6908 0.7283
H -0.1394 0.1943 2.6537
H -1.2319 -0.6814 -1.3336
H -1.4521 1.0781 -1.3522
H 0.6233 2.9003 -1.8186
H 1.2660 2.2618 -0.2943
H 2.2991 2.3567 -1.7414
H 2.9628 -0.3732 -1.3311
H 1.9802 -0.2199 0.1320
H 1.7211 -1.5711 -0.9984

Harmonic vibrations (cm^-1): 48, 56, 95, 159, 192, 216, 229, 232, 258, 266, 305, 330, 397, 437, 466, 575, 668, 706, 724, 743, 778, 805, 846, 918, 925, 946, 973, 1044, 1087, 1113, 1163, 1199, 1242, 1306, 1323, 1337, 1352, 1406, 1440, 1457, 1465, 1468, 1481, 1484, 1499, 1507, 1742, 3026, 3034, 3035, 3046, 3064, 3114, 3123, 3124, 3124, 3130, 3131, 3142, 3710
Zero-point energy: 485.7 kJ/mol
Entropy at 298.15 K (vibrations below 60 cm^-1 counted as 60): 441.3 J/(mol K)
Rotational constants (GHz): 2.292, 0.814, 0.794